Bonds broken and formed, calculated (gas phase, 298.15 K, bond dissociation enthalpies in kJ/mol, ±2 kJ/mol)

OCC1C=COC1 + hydrogen fluoride (F) → FC1C=COC1 + methanol (CO): ΔH 51.8 kJ/mol
  broken: C-C in OCC1C=COC1 294.4, F-H in hydrogen fluoride (F) 570.3
  formed: C-F in FC1C=COC1 411.3, C-H in methanol (CO) 401.6

OCCC1C=COC1 + chlorine (ClCl) → hydrogen chloride (Cl) + OCCC1(Cl)C=COC1: ΔH -140.3 kJ/mol
  broken: H-C in OCCC1C=COC1 339.5, Cl-Cl in chlorine (ClCl) 242.0
  formed: H-Cl in hydrogen chloride (Cl) 431.1, C-Cl in OCCC1(Cl)C=COC1 290.7